Geometry, calculated (gas phase, Å, at the energy minimum):

38
C12H15Br2N5O4
C -0.9709 -0.6204 -0.6213
H -2.9509 1.1960 1.4242
H -2.4380 0.7631 -1.3628
N 3.8227 2.0026 -0.8727
C 3.4060 2.4328 1.1892
Br 3.3142 3.2223 2.8615
H -0.1354 1.7573 0.4108
Br -2.5497 -4.0355 0.5055
H -0.3180 -2.4610 -1.7872
C 0.5080 -0.5620 -0.2510
N 2.8301 1.2328 0.9206
O 1.0124 -0.8721 0.8154
H 2.9192 -1.1014 -0.6400
H -0.7925 1.1749 -1.8589
H 3.6646 0.6982 -2.7121
N 4.0068 2.9240 0.1431
C -1.1616 -2.0380 -1.2482
H 3.7976 -0.9609 -2.6871
C -1.3777 -2.5332 0.2068
C -1.3979 0.7775 -1.0475
C -1.8418 -1.0951 0.5571
C -1.2071 1.6244 0.2319
C 2.6881 -0.1832 -1.1765
N -1.6492 -0.3905 1.8052
H -0.6987 -0.5367 2.1198
H -3.4627 -1.0075 2.1076
H -1.6117 2.6251 0.0774
O 1.2150 -0.1479 -1.2939
O -4.0955 -1.0780 1.3673
C 3.1202 1.0125 -0.3893
C -3.3616 -1.0415 0.2544
O -3.8568 -1.0221 -0.8381
H -0.4471 -2.7775 0.7056
H 2.2990 0.6225 1.5217
C -1.8720 1.0522 1.5049
H -2.0733 -2.1015 -1.8317
H -1.5423 1.6210 2.3723
N 3.2086 -0.1732 -2.4839
SMILES: N[C@H](OC(=O)[C@]12CCCN[C@]1(C(=O)O)[C@@H](Br)C2)c1nnc(Br)[nH]1

37
C12H17ClF3NO2S
C -0.2317 0.6645 -0.0643
C -0.4209 -1.1447 1.6727
N -1.7391 -3.5981 0.5859
C 0.0151 2.4316 -1.8468
F 1.8139 -3.9338 0.3251
H -3.0953 0.9657 -2.3794
C 0.2476 2.0896 -0.3751
C 0.5338 -4.1940 0.0588
S -2.0154 0.4842 -0.3526
H -1.9390 -3.2316 -0.3346
C -2.0471 0.9903 -2.0850
O 0.0722 -2.0201 0.7732
C 1.7249 2.2102 -0.0033
H 3.0702 1.9154 1.6380
H 0.5974 1.7325 -2.4583
H -0.5236 0.9093 2.0544
H 1.7232 0.1225 2.7362
F 0.3352 -5.4939 0.2461
H -0.3177 2.7844 0.2552
H -1.5233 2.6536 -3.3255
C 2.0048 1.8170 1.4347
C 1.5381 0.3922 1.6960
Cl 2.2971 3.8970 -0.2503
H -2.3580 -3.1689 1.2577
H 2.0962 -0.3099 1.0723
O -1.1192 -1.4712 2.5981
H 2.3245 1.6030 -0.6837
C 0.0453 0.2608 1.3848
H -1.5114 0.2489 -2.6812
F 0.3231 -3.9251 -1.2338
H -2.0284 3.0960 -1.6985
H 0.4103 3.4267 -2.0445
H -0.2300 -3.6716 1.9818
C -1.4463 2.3726 -2.2729
C -0.3923 -3.3769 0.9480
H 0.2846 -0.0393 -0.7250
H 1.4811 2.5113 2.0956
SMILES: N[C@H](OC(=O)[C@H]1CC[C@H](Cl)[C@H]2CCCS[C@@H]21)C(F)(F)F

37
C12H17ClF3NO2S
S -0.5354 -1.7788 1.4274
C 0.1566 -2.9868 -1.2702
H 0.0644 -1.2420 -3.4401
C 0.7605 2.8449 1.8804
H -2.0328 0.6380 0.6446
H -1.7828 2.0707 -1.4285
F 2.3544 2.7756 3.6055
C 1.2363 2.1960 3.1764
H 1.7401 -1.4649 0.7601
H 0.8527 -0.9606 -1.1854
H -0.4615 4.2027 2.7392
H 1.5300 -2.7671 1.9185
C -0.8228 0.5405 -2.6093
H 2.1432 -3.4333 -0.5218
N 0.3515 4.1717 2.1408
H -2.0142 -1.5157 -0.3967
C -0.0975 -1.4853 -1.3129
H 0.1680 0.9874 -2.5001
H 0.1653 4.6781 1.2898
H -0.7980 -3.4970 -1.1350
Cl -2.1726 -1.7820 -3.1008
C 1.1309 -2.3349 1.0021
F 1.4848 0.9010 3.0036
C 1.1251 -3.3582 -0.1332
C -1.7205 0.9818 -1.4585
O -0.3184 2.0308 1.3770
H 0.8593 -4.3371 0.2640
H 1.5821 2.8184 1.1698
H -2.7315 0.6092 -1.6304
C -1.0394 -1.0724 -0.1807
C -0.0191 1.1680 0.3773
H -1.2395 0.8795 -3.5571
H 0.5589 -3.3240 -2.2269
C -1.2562 0.4418 -0.0936
F 0.3156 2.3131 4.1385
C -0.6249 -0.9671 -2.6444
O 1.0878 1.0579 -0.0892
SMILES: N[C@H](OC(=O)[C@H]1CC[C@H](Cl)[C@@H]2CCCS[C@H]21)C(F)(F)F

37
C12H17ClF3NO2S
C -0.6210 1.1429 1.4370
C -2.3239 2.6993 1.0218
H -0.7795 3.7572 0.3183
C -1.1641 -1.2808 0.7846
H -2.1591 3.0598 2.0339
C 2.8750 -1.6036 -0.9068
Cl -0.0147 -2.7694 -1.9131
F -4.0893 2.2096 -0.4679
N -1.7472 3.5864 0.0870
C 1.6617 -1.6190 0.0326
H 2.0157 -1.3971 -2.8853
H 2.9277 1.1411 -1.4484
S 0.5971 0.6293 -1.2890
C -0.1156 -0.2645 1.2196
H 2.0530 -1.9055 1.0195
H 3.6809 -0.8529 -2.7380
H -2.0009 -1.2740 1.4819
C 2.7099 -0.8687 -2.2370
C -3.8228 2.5801 0.7869
H 3.6970 -1.1292 -0.3625
H -1.5599 -1.0183 -0.1965
C 0.6383 -2.7260 -0.2334
F -4.3676 1.6789 1.6039
O 0.0140 2.0066 1.9890
H 1.1518 -3.6810 -0.1375
H -0.1458 -2.9186 1.7341
H 2.1273 1.0642 -3.0195
H 3.1838 -2.6338 -1.0971
H -1.8018 3.2149 -0.8515
O -1.8509 1.3358 0.9322
H 0.2930 -0.5691 2.1886
C 1.0735 -0.2199 0.2486
H 1.8498 0.4029 0.7016
F -4.4232 3.7450 1.0086
H -1.2631 -3.4214 0.4714
C -0.5292 -2.6638 0.7407
C 2.2302 0.5625 -2.0587
SMILES: N[C@H](OC(=O)[C@H]1CC[C@@H](Cl)[C@H]2CCCS[C@H]21)C(F)(F)F